Geometry of C#C/C=N\C(=O)CCCl, C6H6ClNO (computed, isolated molecules, Å, at the energy minimum):

Rotational constants (GHz): 2.489, 0.646, 0.589

15
C#C/C=N\C(=O)CCCl
H 1.894 1.387 2.415
H 1.338 -0.081 -1.631
C -0.710 -0.601 -2.073
H 0.580 -1.083 -0.412
O -0.976 1.586 -0.413
C -0.685 -0.589 2.864
C 0.123 0.158 2.369
C 0.399 -0.258 -1.105
N 1.090 1.400 0.556
Cl -0.281 -2.065 -2.999
C 1.095 1.029 1.775
C 0.053 0.968 -0.299
H -1.641 -0.806 -1.556
H -0.875 0.197 -2.788
H -1.405 -1.241 3.296